Bond dissociation enthalpies, computed (gas phase, 298.15 K, ±0.02 eV):

**CN(C)CNS(=O)(=O)CC#N**

| bond | radicals formed | bond dissociation enthalpy (eV) |
| --- | --- | --- |
| C-N | [CH3] + C[N]CNS(=O)(=O)CC#N | 3.472 |
| C-N | C[N]C + [CH2]NS(=O)(=O)CC#N | 3.483 |
| C-N | [CH2]N(C)C + N#CCS([NH])(=O)=O | 3.827 |
| N-S | CN(C)C[NH] + N#CC[S](=O)=O | 3.497 |
| C-S | CN(C)CN[S](=O)=O + [CH2]C#N | 2.806 |
| C-C | [CH2]S(=O)(=O)NCN(C)C + [C]#N | 5.212 |
| C-H | [CH2]N(C)CNS(=O)(=O)CC#N + [H] | 4.172 |
| C-H | CN(C)[CH]NS(=O)(=O)CC#N + [H] | 4.021 |
| N-H | CN(C)C[N]S(=O)(=O)CC#N + [H] | 4.528 |
| C-H | CN(C)CNS(=O)(=O)[CH]C#N + [H] | 4.178 |

**CC(=O)NCC(C)(C)CN**

| bond | radicals formed | bond dissociation enthalpy (eV) |
| --- | --- | --- |
| C-C | [CH3] + CC(C)(CN)CN[C]=O | 3.812 |
| C-N | C[C]=O + CC(C)(C[NH])CN | 4.228 |
| C-N | CC([NH])=O + [CH2]C(C)(C)CN | 4.269 |
| C-C | [CH2]NC(C)=O + C[C](C)CN | 3.626 |
| C-C | C[C](CN)CNC(C)=O + [CH3] | 3.839 |
| C-C | C[C](C)CNC(C)=O + [CH2]N | 3.572 |
| C-N | [CH2]C(C)(C)CNC(C)=O + [NH2] | 3.826 |
| C-H | [CH2]C(=O)NCC(C)(C)CN + [H] | 4.266 |
| N-H | CC(=O)[N]CC(C)(C)CN + [H] | 4.658 |
| C-H | CC(=O)N[CH]C(C)(C)CN + [H] | 4.086 |
| C-H | [CH2]C(C)(CN)CNC(C)=O + [H] | 4.408 |
| C-H | CC(=O)NCC(C)(C)[CH]N + [H] | 4.056 |
| N-H | CC(=O)NCC(C)(C)C[NH] + [H] | 4.318 |

**CN(C)c1csc(N(C)B(O)OCCC(F)F)c1**

| bond | radicals formed | bond dissociation enthalpy (eV) |
| --- | --- | --- |
| C-N | [CH3] + C[N]c1csc(N(C)B(O)OCCC(F)F)c1 | 2.924 |
| C-N | C[N]C + CN(B(O)OCCC(F)F)c1c[c]cs1 | 4.201 |
| C-N | CN(C)c1c[c]sc1 + C[N]B(O)OCCC(F)F | 4.857 |
| C-N | CN(C)c1csc([N]B(O)OCCC(F)F)c1 + [CH3] | 2.963 |
| B-N | C[N]c1cc(N(C)C)cs1 + O[B]OCCC(F)F | 4.464 |
| B-O | CN(C)c1csc(N(C)[B]OCCC(F)F)c1 + [OH] | 6.266 |
| B-O | CN(C)c1csc(N(C)[B]O)c1 + [O]CCC(F)F | 5.749 |
| C-O | CN(C)c1csc(N(C)B([O])O)c1 + [CH2]CC(F)F | 3.162 |
| C-C | [CH2]OB(O)N(C)c1cc(N(C)C)cs1 + [CH2]C(F)F | 3.952 |
| C-C | [CH2]COB(O)N(C)c1cc(N(C)C)cs1 + F[CH]F | 4.244 |
| C-F | CN(C)c1csc(N(C)B(O)OCC[CH]F)c1 + [F] | 5.279 |
| C-H | [CH2]N(C)c1csc(N(C)B(O)OCCC(F)F)c1 + [H] | 3.941 |
| C-H | CN(C)c1[c]sc(N(C)B(O)OCCC(F)F)c1 + [H] | 4.783 |
| C-H | [CH2]N(B(O)OCCC(F)F)c1cc(N(C)C)cs1 + [H] | 4.144 |
| O-H | CN(C)c1csc(N(C)B([O])OCCC(F)F)c1 + [H] | 4.269 |
| C-H | CN(C)c1csc(N(C)B(O)O[CH]CC(F)F)c1 + [H] | 4.175 |
| C-H | CN(C)c1csc(N(C)B(O)OC[CH]C(F)F)c1 + [H] | 4.497 |
| C-H | CN(C)c1csc(N(C)B(O)OCC[C](F)F)c1 + [H] | 4.469 |
| C-H | CN(C)c1[c]c(N(C)B(O)OCCC(F)F)sc1 + [H] | 4.956 |

**C#CCCCCC(=C)C**

| bond | radicals formed | bond dissociation enthalpy (eV) |
| --- | --- | --- |
| C-C | [C]#C + [CH2]CCCC(=C)C | 5.443 |
| C-C | C#C[CH2] + [CH2]CCC(=C)C | 3.418 |
| C-C | C#CC[CH2] + [CH2]CC(=C)C | 3.926 |
| C-C | C#CCC[CH2] + [CH2]C(=C)C | 3.314 |
| C-C | C#CCCC[CH2] + C=[C]C | 4.272 |
| C-C | C#CCCCC[C]=C + [CH3] | 4.305 |
| C-H | [C]#CCCCCC(=C)C + [H] | 5.769 |
| C-H | C#C[CH]CCCC(=C)C + [H] | 3.861 |
| C-H | C#CC[CH]CCC(=C)C + [H] | 4.336 |
| C-H | C#CCC[CH]CC(=C)C + [H] | 4.303 |
| C-H | C#CCCC[CH]C(=C)C + [H] | 3.768 |
| C-H | [CH]=C(C)CCCCC#C + [H] | 4.859 |
| C-H | C#CCCCCC([CH2])=C + [H] | 3.854 |